Heats of reaction (calculated, gas phase, 298.15 K, from a machine-learned potential, ±0.7 kcal/mol)

reaction,type,heat of reaction (kcal/mol)
CC(CCC=O)C(C)(C)C + hydrogen peroxide (OO) -> CC(CCC(=O)O)C(C)(C)C + water (O),oxidation of the C(=O)-H group with hydrogen peroxide,-89.0
CC(CCC=O)C(C)(C)C + methylamine (CN) -> CN=CCCC(C)C(C)(C)C + water (O),imine formation with methylamine,-3.9
CC(CCC=O)C(C)(C)C + chlorine (ClCl) -> CC(C)(C)C(CCl)CCC=O + hydrogen chloride (Cl),chlorination of a saturated carbon,-27.4
CC(CCC=O)C(C)(C)C + chlorine (ClCl) -> CC(C(Cl)CC=O)C(C)(C)C + hydrogen chloride (Cl),chlorination of a saturated carbon,-29.2
CC(CCC=O)C1CC1 + hydrogen ([H][H]) -> CC(C)C(C)CCC=O,opening of the three-membered ring with hydrogen,-35.0
CC(CCC=O)C1CC1 + hydrogen ([H][H]) -> CCCC(C)CCC=O,opening of the three-membered ring with hydrogen,-34.4
CC(CCC=O)C1CC1 + chlorine (ClCl) -> CC(CCC=O)C1CC1Cl + hydrogen chloride (Cl),chlorination of a saturated carbon,-27.9
CC(CCC=O)C1CC1 + chlorine (ClCl) -> CC(CCC=O)C1(Cl)CC1 + hydrogen chloride (Cl),chlorination of a saturated carbon,-31.4